Geometry and vibrations (computed, gas phase, Å, at the energy minimum):

C=C(C)C(=C)/C=C\B(O)O, C7H11BO2:

21
C=C(C)C(=C)/C=C\B(O)O
H -2.1952 -0.4663 -1.1115
H -2.0472 1.8419 -1.1304
H 0.5823 -0.4819 -1.7101
C -1.3803 -0.9118 -0.5597
C -0.6396 -0.2021 0.3109
O 1.4295 -0.8634 -1.9542
C -2.1155 1.8559 -0.0417
O 3.2397 -2.0800 -1.1177
H -0.2718 2.9781 1.5662
H 2.2009 -1.9124 1.3109
H -1.1850 -1.9634 -0.7143
H 0.8085 1.4967 1.7971
B 2.0502 -1.4521 -0.8931
C -0.0782 1.9346 1.3624
C -0.9069 1.2233 0.5845
H 0.2775 -0.8696 2.1600
H -2.2089 2.8910 0.2771
C 1.5415 -1.4444 0.5872
C 0.4352 -0.8691 1.0853
H -3.0263 1.3240 0.2341
H 3.4894 -2.0289 -2.0430

Vibrational wavenumbers, cm⁻¹: 34, 63, 66, 166, 191, 230, 243, 308, 336, 394, 428, 459, 483, 530, 575, 630, 654, 664, 720, 753, 794, 815, 846, 930, 932, 940, 982, 1026, 1032, 1038, 1069, 1070, 1182, 1212, 1324, 1368, 1415, 1425, 1432, 1448, 1465, 1491, 1508, 1636, 1666, 1678, 3037, 3099, 3124, 3134, 3148, 3154, 3156, 3245, 3248, 3812, 3855
Zero-point energy: 452.6 kJ/mol
Entropy at 298.15 K (vibrations below 60 cm^-1 counted as 60): 428.7 J/(mol K)
Rotational constants (GHz): 2.513, 0.721, 0.672

O=C(/C=C/[SiH3])Cc1ccc(F)cc1, C10H11FOSi:

24
O=C(/C=C/[SiH3])Cc1ccc(F)cc1
C -1.0143 -0.4639 -1.8066
C -0.7956 1.8031 -1.0467
C -1.9081 0.1088 0.4718
H 3.7592 -1.8047 2.2892
C -0.3847 -0.1358 -2.9998
C 0.0281 1.1712 -3.1903
C -1.1082 -0.9723 1.1699
C -0.1639 2.1520 -2.2367
Si 2.7200 -0.9944 2.9527
O -1.5258 -2.1057 1.2810
C -1.2307 0.5000 -0.8195
H -0.9558 2.5602 -0.2905
H -2.9087 -0.2795 0.2916
H 0.6550 -2.4561 2.3972
F 0.6356 1.4966 -4.3426
H -1.3418 -1.4816 -1.6376
H 0.5344 0.4612 1.5220
H 2.7866 -1.2509 4.4042
H -0.2130 -0.8703 -3.7723
H 2.9595 0.4373 2.6890
C 1.0417 -1.4446 2.2980
C 0.2376 -0.5705 1.6780
H 0.1733 3.1598 -2.4273
H -1.9802 0.9798 1.1255

Vibrational wavenumbers, cm⁻¹: 20, 28, 50, 85, 112, 135, 148, 181, 277, 281, 332, 391, 422, 423, 458, 517, 571, 606, 639, 648, 691, 723, 781, 799, 833, 841, 850, 880, 890, 945, 955, 957, 959, 970, 982, 1025, 1036, 1103, 1126, 1178, 1210, 1221, 1258, 1267, 1298, 1321, 1336, 1345, 1449, 1476, 1552, 1638, 1643, 1658, 1752, 2254, 2256, 2260, 3054, 3119, 3129, 3152, 3181, 3182, 3216, 3217
Zero-point energy: 468.3 kJ/mol
Entropy at 298.15 K (vibrations below 60 cm^-1 counted as 60): 484.3 J/(mol K)
Rotational constants (GHz): 1.039, 0.332, 0.286

O=C(/C=C\[SiH3])Cc1ccc(F)cc1, C10H11FOSi:

24
O=C(/C=C\[SiH3])Cc1ccc(F)cc1
Si 1.7935 3.5693 0.3193
H -0.3972 0.7569 1.8377
C -0.2515 -1.1783 -1.4550
H -1.0180 -2.3030 1.6430
C -1.1299 -2.0789 0.5903
H 2.0575 -1.5166 0.1224
O 2.2594 0.9576 -0.0910
C -1.4234 -1.5152 -2.1190
C 0.4852 2.6055 1.2626
C -2.3115 -2.4253 -0.0579
H 1.6948 3.3658 -1.1351
H -0.2543 3.1659 1.8250
H -1.5610 -1.3065 -3.1693
H 1.1553 -1.3849 1.6424
H 3.1515 3.3188 0.8276
C 1.3647 0.4365 0.5520
C 0.3858 1.2679 1.2894
H 1.4741 4.9911 0.5902
H -3.1233 -2.9118 0.4616
C -0.0896 -1.4588 -0.0968
C 1.1903 -1.0644 0.5999
F -3.5676 -2.4665 -2.0386
H 0.5477 -0.6900 -1.9975
C -2.4325 -2.1352 -1.4031

Vibrational wavenumbers, cm⁻¹: 24, 27, 36, 83, 128, 151, 268, 285, 303, 313, 377, 416, 422, 432, 474, 520, 569, 618, 644, 656, 691, 715, 751, 764, 819, 833, 850, 873, 887, 920, 956, 959, 972, 981, 998, 1012, 1036, 1107, 1133, 1172, 1179, 1222, 1247, 1268, 1302, 1321, 1341, 1396, 1450, 1475, 1552, 1615, 1643, 1659, 1732, 2218, 2266, 2274, 3055, 3120, 3143, 3167, 3180, 3182, 3217, 3217
Zero-point energy: 470.2 kJ/mol
Entropy at 298.15 K (vibrations below 60 cm^-1 counted as 60): 470.4 J/(mol K)
Rotational constants (GHz): 1.576, 0.305, 0.294

C=C[C@H]1O[C@H]1c1ccc(C#N)cc1, C11H9NO:

22
C=C[C@H]1O[C@H]1c1ccc(C#N)cc1
H -2.5122 0.2566 -1.0051
C 0.1136 0.8257 -1.5572
C -0.8688 -2.1352 0.9401
H -1.7231 -4.0322 0.6095
C 1.9887 1.9082 -0.5117
H -0.3291 1.0007 1.7931
H -0.0524 -4.0233 1.3980
C -0.8809 -3.4671 0.9865
N 4.2977 3.0716 -0.7000
H -0.0270 -1.5749 1.3250
H 1.8859 2.1203 1.6209
C -0.4875 0.6524 -0.3102
O -2.3857 -0.1737 1.0593
C 0.1529 1.1229 0.8339
C 1.3484 1.4454 -1.6635
H 1.8191 1.5767 -2.6267
C 1.3872 1.7498 0.7373
C -1.9830 -1.3663 0.3651
H -2.8160 -1.9575 -0.0013
H -0.3868 0.4717 -2.4487
C 3.2657 2.5530 -0.6152
C -1.8068 -0.0248 -0.2291

Vibrational wavenumbers, cm⁻¹: 40, 54, 98, 124, 138, 203, 244, 306, 335, 377, 409, 442, 515, 535, 554, 578, 651, 686, 713, 760, 806, 847, 859, 874, 900, 949, 977, 979, 999, 1013, 1040, 1068, 1126, 1130, 1195, 1210, 1217, 1227, 1276, 1316, 1320, 1335, 1368, 1418, 1448, 1489, 1550, 1612, 1662, 1692, 2281, 3120, 3135, 3150, 3183, 3187, 3201, 3211, 3215, 3247
Zero-point energy: 446.2 kJ/mol
Entropy at 298.15 K (vibrations below 60 cm^-1 counted as 60): 442.3 J/(mol K)
Rotational constants (GHz): 1.925, 0.397, 0.380

C=C[C@H]1O[C@@H]1c1ccc(C#N)cc1, C11H9NO:

22
C=C[C@H]1O[C@@H]1c1ccc(C#N)cc1
H 1.5986 0.0103 -1.8476
C -2.2022 -0.5086 -1.3817
H -3.2668 -0.6499 -1.2669
C 0.6869 1.1032 0.4316
H 2.4106 1.7690 2.5315
H 0.3137 -1.2645 -3.5350
H -0.0224 -0.1239 2.0993
C -1.4779 0.2003 -0.4360
N -2.8973 -2.3746 -4.2676
H 1.4381 -0.7594 3.9818
O -0.0347 1.8740 1.3858
C 0.6430 0.6965 1.8483
C -0.1049 0.3821 -0.5941
H 1.6006 1.5700 0.0774
C 2.0662 0.0938 3.7627
C 0.5354 -0.1408 -1.7164
H 2.9239 0.2576 4.3974
H -1.9706 0.6317 0.4236
C -2.2977 -1.7779 -3.4764
C -0.1795 -0.8550 -2.6657
C -1.5523 -1.0414 -2.4970
C 1.7893 0.9075 2.7448

Vibrational wavenumbers, cm⁻¹: 42, 50, 98, 118, 148, 178, 256, 260, 338, 373, 408, 466, 492, 520, 554, 566, 648, 666, 740, 749, 838, 849, 861, 869, 918, 947, 965, 978, 997, 1012, 1039, 1098, 1122, 1133, 1194, 1206, 1218, 1231, 1265, 1310, 1313, 1330, 1352, 1420, 1450, 1494, 1550, 1614, 1663, 1694, 2280, 3126, 3132, 3150, 3172, 3184, 3199, 3210, 3214, 3246
Zero-point energy: 445.7 kJ/mol
Entropy at 298.15 K (vibrations below 60 cm^-1 counted as 60): 444.0 J/(mol K)
Rotational constants (GHz): 2.697, 0.330, 0.324

COCc1nccc(CO)n1, C7H10N2O2:

21
COCc1nccc(CO)n1
C -0.3869 -0.9668 -0.2204
H -1.5180 0.1410 3.4410
H 1.6168 2.7270 -1.0001
C 0.9837 0.6965 -0.9523
C -0.9323 -1.8079 0.9127
C 1.9736 1.7758 -0.5954
O 2.1596 1.8887 0.7873
H -0.3925 -2.7554 0.9135
H 2.9230 1.5480 -1.0910
N 0.4944 -0.0060 0.0663
H 0.9988 1.0017 -3.0933
O -0.7777 -1.2545 2.1862
H -1.3349 0.7033 1.7684
H 1.6529 1.1655 1.1839
H -2.6650 -0.4014 2.1966
C -1.6215 -0.1413 2.3980
C -0.3119 -0.5851 -2.4508
N -0.8219 -1.2902 -1.4357
H -0.6609 -0.8496 -3.4404
C 0.6029 0.4342 -2.2639
H -1.9823 -2.0235 0.6894

Vibrational wavenumbers, cm⁻¹: 27, 51, 98, 135, 172, 183, 215, 283, 374, 411, 437, 471, 480, 553, 615, 667, 747, 770, 841, 966, 983, 1005, 1015, 1036, 1045, 1114, 1122, 1171, 1184, 1207, 1235, 1259, 1268, 1290, 1322, 1339, 1399, 1431, 1468, 1475, 1485, 1493, 1500, 1513, 1519, 1613, 1633, 3006, 3010, 3018, 3042, 3073, 3088, 3148, 3180, 3208, 3687
Zero-point energy: 449.1 kJ/mol
Entropy at 298.15 K (vibrations below 60 cm^-1 counted as 60): 427.7 J/(mol K)
Rotational constants (GHz): 1.443, 0.948, 0.614